Calculated proton affinities (gas phase, 298.15 K, machine-learned potential, ±0.5 kcal/mol)

C1NC2CCC2CS1:

ion formed: atom | proton affinity (kcal/mol)
- C1[NH2+]C2CCC2CS1: N | 222.6
- C1NC2CCC2C[SH+]1: S | 206.3

C1NC2CCC2O1:

- C1[NH2+]C2CCC2O1: N | 217.9
- C1NC2CCC2[OH+]1: O | 192.2

C1NC2CCOC2N1:

- C1NC2CCOC2[NH2+]1: N | 224.1
- C1NC2OCCC2[NH2+]1: N | 222.1

C1NC2CCSC2CO1:

- C1[NH2+]C2CCSC2CO1: N | 220.9
- C1NC2CC[SH+]C2CO1: S | 208.3

C1NC2CCSC2N1:

- C1NC2CCSC2[NH2+]1: N | 223.6
- C1NC2SCCC2[NH2+]1: N | 221.5
- C1NC2CC[SH+]C2N1: S | 205.7

C1NC2CNC2CS1:

- C1NC2C[NH2+]C2CS1: N | 229.0
- C1[NH2+]C2CNC2CS1: N | 224.2
- C1NC2CNC2C[SH+]1: S | 207.4

C1NC2CNCC2CS1:

- C1NC2C[NH2+]CC2CS1: N | 231.7
- C1[NH2+]C2CNCC2CS1: N | 229.4
- C1NC2CNCC2C[SH+]1: S | 207.6

C1NC2CNCC2O1:

- C1NC2C[NH2+]CC2O1: N | 227.3
- C1[NH2+]C2CNCC2O1: N | 223.6

C1NC2COC2O1:

- C1[NH2+]C2COC2O1: N | 209.5

C1NC2COCC12:

- C1[NH2+]C2COCC12: N | 226.3
- C1NC2C[OH+]CC12: O | 203.3

C1NC2COCC2N1:

- C1NC2COCC2[NH2+]1: N | 222.9
- C1NC2C[OH+]CC2N1: O | 200.6

C1NC2COCC2O1:

- C1[NH2+]C2COCC2O1: N | 216.5
- C1NC2C[OH+]CC2O1: O | 195.9